**Calculated electron affinities of radicals (isolated molecules, 298.15 K, machine-learned potential, ±0.02 eV)**

radical	anion	electron affinity (eV)
[C]#CCC(C)(C)OC	[C-]#CCC(C)(C)OC	3.004